# Bond dissociation enthalpies (computed, gas phase, 298.15 K, some bonds left out, ±2 kJ/mol)

## C#CCC1CCC(c2ccc(C(F)(F)F)cc2)C1

bond: radicals formed, bond dissociation enthalpy (kJ/mol)
C-H: [C]#CCC1CCC(c2ccc(C(F)(F)F)cc2)C1 + hydrogen atom ([H]), 556.6
C-C: [C]#C + [CH2]C1CCC(c2ccc(C(F)(F)F)cc2)C1, 527.2
C-F: C#CCC1CCC(c2ccc([C](F)F)cc2)C1 + fluorine atom ([F]), 501.7
C-H: C#CCC1CCC(c2c[c]c(C(F)(F)F)cc2)C1 + hydrogen atom ([H]), 476.8
C-H: C#CCC1CCC(c2[c]cc(C(F)(F)F)cc2)C1 + hydrogen atom ([H]), 471.7
C-C: C#CCC1CCC(c2cc[c]cc2)C1 + F[C](F)F, 465.7
C-C: C#CCC1C[CH]CC1 + FC(F)(F)c1cc[c]cc1, 421.1
C-H: C#CCC1[CH]C(c2ccc(C(F)(F)F)cc2)CC1 + hydrogen atom ([H]), 406.4
C-H: C#CCC1[CH]CC(c2ccc(C(F)(F)F)cc2)C1 + hydrogen atom ([H]), 406.1
C-H: C#CCC1C[CH]C(c2ccc(C(F)(F)F)cc2)C1 + hydrogen atom ([H]), 404.4
C-H: C#CC[C]1CCC(c2ccc(C(F)(F)F)cc2)C1 + hydrogen atom ([H]), 403.5
C-H: C#C[CH]C1CCC(c2ccc(C(F)(F)F)cc2)C1 + hydrogen atom ([H]), 375.1
C-H: C#CCC1CC[C](c2ccc(C(F)(F)F)cc2)C1 + hydrogen atom ([H]), 348.4
C-C: C#C[CH2] + FC(F)(F)c1ccc(C2C[CH]CC2)cc1, 318.7

## O=[N+]([O-])c1cccc(C=CCCl)c1

C-C: O=[N+]([O-])c1c[c]ccc1 + [CH]=CCCl, 492.3
C-H: O=[N+]([O-])c1[c]ccc(C=CCCl)c1 + hydrogen atom ([H]), 485.2
C-H: O=[N+]([O-])c1[c]c(C=CCCl)ccc1 + hydrogen atom ([H]), 481.0
C-H: O=[N+]([O-])c1c[c]cc(C=CCCl)c1 + hydrogen atom ([H]), 474.9
C-H: O=[N+]([O-])c1cc[c]c(C=CCCl)c1 + hydrogen atom ([H]), 471.8
C-H: O=[N+]([O-])c1cccc(C=[C]CCl)c1 + hydrogen atom ([H]), 452.7
C-H: O=[N+]([O-])c1cccc([C]=CCCl)c1 + hydrogen atom ([H]), 439.1
C-C: [CH]=Cc1cccc([N+](=O)[O-])c1 + [CH2]Cl, 414.7
C-H: O=[N+]([O-])c1cccc(C=C[CH]Cl)c1 + hydrogen atom ([H]), 333.5
C-N: O=[N+][O-] + ClCC=Cc1c[c]ccc1, 306.7
C-Cl: [CH2]C=Cc1cccc([N+](=O)[O-])c1 + chlorine atom ([Cl]), 271.4

## O=C(O)c1cc(Br)no1

C-H: O=C(O)c1[c]c(Br)no1 + hydrogen atom ([H]), 517.4
O-H: [O]C(=O)c1cc(Br)no1 + hydrogen atom ([H]), 469.4
C-O: O=[C]c1cc(Br)no1 + hydroxyl radical ([OH]), 460.0
C-C: O=[C]O + Brc1c[c]on1, 451.9
C-Br: O=C(O)c1c[c]no1 + bromine atom ([Br]), 348.3

## CCOC1C(CO)NCNC1CCc1ccnnn1

C-H: CCOC1C(CO)NCNC1CCc1[c]cnnn1 + hydrogen atom ([H]), 465.0
C-H: CCOC1C(CO)NCNC1CCc1c[c]nnn1 + hydrogen atom ([H]), 449.8
O-H: CCOC1C(C[O])NCNC1CCc1ccnnn1 + hydrogen atom ([H]), 443.7
C-H: [CH2]COC1C(CO)NCNC1CCc1ccnnn1 + hydrogen atom ([H]), 429.7
C-C: [CH2]CC1NCNC(CO)C1OCC + [c]1ccnnn1, 419.2
C-H: CCOC1C([CH]Cc2ccnnn2)NCNC1CO + hydrogen atom ([H]), 417.1
N-H: CCOC1C(CCc2ccnnn2)[N]CNC1CO + hydrogen atom ([H]), 411.1
C-H: CCO[C]1C(CO)NCNC1CCc1ccnnn1 + hydrogen atom ([H]), 407.8
C-O: [CH2]C1NCNC(CCc2ccnnn2)C1OCC + hydroxyl radical ([OH]), 403.8
N-H: CCOC1C(CO)[N]CNC1CCc1ccnnn1 + hydrogen atom ([H]), 403.5
C-H: C[CH]OC1C(CO)NCNC1CCc1ccnnn1 + hydrogen atom ([H]), 398.1
C-H: CCOC1C(CO)N[CH]NC1CCc1ccnnn1 + hydrogen atom ([H]), 391.5
C-H: CCOC1C([CH]O)NCNC1CCc1ccnnn1 + hydrogen atom ([H]), 389.4
C-H: CCOC1[C](CO)NCNC1CCc1ccnnn1 + hydrogen atom ([H]), 378.1
C-H: CCOC1C(CO)NCNC1C[CH]c1ccnnn1 + hydrogen atom ([H]), 373.6
C-C: methyl radical ([CH3]) + [CH2]OC1C(CO)NCNC1CCc1ccnnn1, 364.9
C-O: CC[O] + OCC1[CH]C(CCc2ccnnn2)NCN1, 364.2
C-C: CCOC1[CH]NCNC1CO + [CH2]Cc1ccnnn1, 360.4
C-O: ethyl radical ([CH2]C) + [O]C1C(CO)NCNC1CCc1ccnnn1, 353.1
C-C: [CH2]C1NCNC(CO)C1OCC + [CH2]c1ccnnn1, 338.0
C-C: CCOC1[CH]NCNC1CCc1ccnnn1 + [CH2]O, 334.6

## C=CC(CC(C=C)C(C)(C)C)C(=O)O

C-H: [CH]=CC(CC(C=C)C(C)(C)C)C(=O)O + hydrogen atom ([H]), 465.4
C-H: [CH]=CC(CC(C=C)C(=O)O)C(C)(C)C + hydrogen atom ([H]), 465.2
O-H: C=CC(CC(C=C)C(C)(C)C)C([O])=O + hydrogen atom ([H]), 455.9
C-H: C=[C]C(CC(C=C)C(C)(C)C)C(=O)O + hydrogen atom ([H]), 455.8
C-O: C=CC([C]=O)CC(C=C)C(C)(C)C + hydroxyl radical ([OH]), 454.6
C-H: C=[C]C(CC(C=C)C(=O)O)C(C)(C)C + hydrogen atom ([H]), 448.1
C-H: [CH2]C(C)(C)C(C=C)CC(C=C)C(=O)O + hydrogen atom ([H]), 424.4
C-H: C=CC([CH]C(C=C)C(C)(C)C)C(=O)O + hydrogen atom ([H]), 413.0
C-C: C=CC(C[CH]C(C)(C)C)C(=O)O + vinyl radical ([CH]=C), 410.6
C-C: vinyl radical ([CH]=C) + C=CC(C[CH]C(=O)O)C(C)(C)C, 388.7
C-H: C=C[C](CC(C=C)C(=O)O)C(C)(C)C + hydrogen atom ([H]), 362.6
C-C: C=CC(CC(C=C)C(=O)O)[C](C)C + methyl radical ([CH3]), 360.0
C-H: C=C[C](CC(C=C)C(C)(C)C)C(=O)O + hydrogen atom ([H]), 332.8
C-C: C=C[CH]CC(C=C)C(C)(C)C + O=[C]O, 323.3
C-C: [CH2]C(C=C)C(=O)O + C=C[CH]C(C)(C)C, 311.3
C-C: C=C[CH]C(=O)O + [CH2]C(C=C)C(C)(C)C, 294.2
C-C: C=C[CH]CC(C=C)C(=O)O + tert-butyl radical (C[C](C)C), 293.4

## NCN1CCC(CO)CC1=O

O-H: NCN1CCC(C[O])CC1=O + hydrogen atom ([H]), 436.8
N-H: [NH]CN1CCC(CO)CC1=O + hydrogen atom ([H]), 423.8
C-H: NCN1C[CH]C(CO)CC1=O + hydrogen atom ([H]), 416.0
C-H: NCN1CC[C](CO)CC1=O + hydrogen atom ([H]), 410.1
C-H: NCN1CCC([CH]O)CC1=O + hydrogen atom ([H]), 396.5
C-O: [CH2]C1CCN(CN)C(=O)C1 + hydroxyl radical ([OH]), 395.0
C-H: NCN1CCC(CO)[CH]C1=O + hydrogen atom ([H]), 392.4
C-H: N[CH]N1CCC(CO)CC1=O + hydrogen atom ([H]), 380.4
C-H: NCN1[CH]CC(CO)CC1=O + hydrogen atom ([H]), 379.0
C-N: [CH2]N + O=C1CC(CO)CC[N]1, 371.9
C-C: NCN1CC[CH]CC1=O + [CH2]O, 358.4
C-N: amino radical ([NH2]) + [CH2]N1CCC(CO)CC1=O, 343.6

## CC(=O)C1CCN(N(C)C)C1

C-H: CC(=O)C1[CH]CN(N(C)C)C1 + hydrogen atom ([H]), 413.0
C-H: [CH2]C(=O)C1CCN(N(C)C)C1 + hydrogen atom ([H]), 402.1
C-H: [CH2]N(C)N1CCC(C(C)=O)C1 + hydrogen atom ([H]), 390.1
C-H: CC(=O)C1C[CH]N(N(C)C)C1 + hydrogen atom ([H]), 382.9
C-H: CC(=O)C1[CH]N(N(C)C)CC1 + hydrogen atom ([H]), 371.8
C-H: CC(=O)[C]1CCN(N(C)C)C1 + hydrogen atom ([H]), 367.0
C-C: methyl radical ([CH3]) + CN(C)N1CCC([C]=O)C1, 353.7
C-C: acetyl radical (C[C]=O) + CN(C)N1C[CH]CC1, 340.9
C-N: C[N]N1CCC(C(C)=O)C1 + methyl radical ([CH3]), 265.3
N-N: CC(=O)C1CC[N]C1 + C[N]C, 230.7